Proton affinities (computed, gas phase, 298.15 K, ±0.6 kcal/mol):

CC(CN(C)C)C(=O)NC[N+](=O)[O-]:

ion formed                         atom  proton affinity (kcal/mol)
CC(C[NH+](C)C)C(=O)NC[N+](=O)[O-]  N     232.2

CCc1ccc(C(N)=O)nn1:

ion formed              atom  proton affinity (kcal/mol)
CCc1ccc(C(N)=O)n[nH+]1  N     220.3
CCc1ccc(C(N)=O)[nH+]n1  N     219.1
CCc1ccc(C(N)=[OH+])nn1  O     210.5

CN(C)c1csc(-c2ccccc2)n1:

ion formed                   atom  proton affinity (kcal/mol)
CN(C)c1csc(-c2ccccc2)[nH+]1  N     227.1
C[NH+](C)c1csc(-c2ccccc2)n1  N     223.9